Distorted molecules: calculated positions (nm) and forces (kJ/mol/nm, ±9); atoms in the order of the SMILES, hydrogens last

**CC(=O)O[C@H]1C(=O)NC(=O)[C@H]1OC(F)(F)F**

Energy above the relaxed shape: 55.3 kJ/mol

Positions:
C1 0.0954 0.0765 0.2798
C2 0.0461 -0.0038 0.1641
O3 -0.0504 -0.0730 0.1616
O4 0.1244 0.0086 0.0549
C5 0.0843 -0.0660 -0.0598
C6 0.0538 -0.2134 -0.0320
O7 0.1302 -0.2907 0.0186
N8 -0.0679 -0.2341 -0.0800
C9 -0.1465 -0.1227 -0.1139
O10 -0.2606 -0.1220 -0.1348
C11 -0.0425 -0.0114 -0.1334
O12 -0.0954 0.1075 -0.0608
C13 -0.0605 0.2243 -0.1246
F14 -0.1183 0.2278 -0.2443
F15 0.0651 0.2384 -0.1420
F16 -0.1091 0.3236 -0.0563
H17 0.0875 0.1848 0.2527
H18 0.0353 0.0612 0.3641
H19 0.1997 0.0553 0.2965
H20 0.1681 -0.0584 -0.1268
H21 -0.1145 -0.3257 -0.0683
H22 -0.0298 0.0109 -0.2338

Forces:
C1 434 1402 -1587
C2 527 330 -98
O3 -1222 -739 275
O4 396 67 -439
C5 -86 763 -194
C6 1512 1439 399
O7 81 -510 147
N8 -2993 -2287 -487
C9 3822 -141 -66
O10 -2935 54 -359
C11 -1008 832 4115
O12 961 -442 -1194
C13 -2632 -1454 200
F14 -141 69 -837
F15 2399 225 -123
F16 -96 680 815
H17 141 -799 116
H18 -672 -453 1086
H19 263 -78 200
H20 436 -116 -117
H21 466 849 -62
H22 347 309 -1791

**COC(=O)COC(=O)/C=C/[Si](C)(C)C**

Energy above the relaxed shape: 722.6 kJ/mol

Positions:
C1 -0.5372 0.1534 0.1886
O2 -0.4933 0.0381 0.0950
C3 -0.3815 0.0619 0.0542
O4 -0.3036 0.1471 0.0866
C5 -0.3334 -0.0323 -0.0511
O6 -0.1987 -0.0281 -0.1074
C7 -0.1264 -0.0538 -0.0054
O8 -0.1353 -0.1061 0.1018
C9 0.0097 -0.0308 -0.0648
C10 0.1326 -0.0732 0.0024
Si11 0.3031 -0.0261 -0.0511
C12 0.3090 0.0492 -0.2099
C13 0.3885 0.0903 0.0823
C14 0.3921 -0.1938 -0.0545
H15 -0.4590 0.1495 0.2933
H16 -0.5569 0.2254 0.1598
H17 -0.6391 0.1092 0.2308
H18 -0.4118 -0.0161 -0.1367
H19 -0.3667 -0.1399 -0.0064
H20 0.0223 0.0096 -0.1582
H21 0.1069 -0.1159 0.1056
H22 0.4004 0.0629 -0.2595
H23 0.2602 -0.0243 -0.2881
H24 0.2469 0.1426 -0.2053
H25 0.3348 0.1826 0.0822
H26 0.4776 0.1190 0.0458
H27 0.3764 0.0289 0.1815
H28 0.3912 -0.2340 0.0585
H29 0.5035 -0.1897 -0.0863
H30 0.3399 -0.2625 -0.1272

Forces:
C1 4489 -24287 13279
O2 -6280 1698 3095
C3 7598 523 -2918
O4 241 1754 906
C5 -4659 -3509 -2444
O6 -6351 846 1147
C7 7588 -987 -359
O8 -2180 178 566
C9 4989 -2090 4353
C10 -4763 1386 -147
Si11 1531 -1257 2553
C12 -2957 -191 -2997
C13 -4264 -3117 1002
C14 1240 -572 1129
H15 -2228 445 -3531
H16 -4306 20730 -9432
H17 2107 698 -863
H18 1729 -383 1093
H19 1325 2052 -1304
H20 -186 1044 -2046
H21 661 442 -1373
H22 1482 660 -60
H23 302 1315 1458
H24 643 -634 -479
H25 -851 496 553
H26 3589 214 -573
H27 827 1609 -1629
H28 -86 450 -2515
H29 -1689 43 511
H30 455 444 1024